Enthalpies of isomers (calculated, isolated molecules, 298.15 K, machine-learned potential, ±0.2 kcal/mol)

**C7H13BO5S**

{"isomer": "C=C[C@@H](OC/C=C/B(O)O)S(C)(=O)=O", "delta_h_relative_to_the_lowest_isomer_listed_kcal_per_mol": 0.0}
{"isomer": "C=C[C@@H](OC/C=C\\B(O)O)S(C)(=O)=O", "delta_h_relative_to_the_lowest_isomer_listed_kcal_per_mol": 1.6}

**C12H16N2O**

{"isomer": "CC(C)(C)/C=N/C(=O)Cc1ccncc1", "delta_h_relative_to_the_lowest_isomer_listed_kcal_per_mol": 0.0}
{"isomer": "CC(C)(C)/C=N\\C(=O)Cc1ccncc1", "delta_h_relative_to_the_lowest_isomer_listed_kcal_per_mol": 2.8}

**C13H12O2**

{"isomer": "C#CC/C=C/c1cccc(C(=O)OC)c1", "delta_h_relative_to_the_lowest_isomer_listed_kcal_per_mol": 0.0}
{"isomer": "C#CC/C=C\\c1cccc(C(=O)OC)c1", "delta_h_relative_to_the_lowest_isomer_listed_kcal_per_mol": 2.1}

**C8H14ClN**

{"isomer": "C=C[C@@H](CN)C[C@@H](Cl)C=C", "delta_h_relative_to_the_lowest_isomer_listed_kcal_per_mol": 0.0}
{"isomer": "C=C[C@@H](CN)C[C@H](Cl)C=C", "delta_h_relative_to_the_lowest_isomer_listed_kcal_per_mol": 1.3}